# Tautomeric equilibria, calculated (isolated molecules, 298.15 K, from a machine-learned potential, ±0.02 eV)

tautomer A: tautomer B | ΔH (A to B) (eV) | ΔG (A to B) (eV) | B at equilibrium (%)
O=C(O)CCCOO: OOCCC=C(O)O | 0.984 | 0.968 | <1
O=CCCOO: OC=CCOO | 0.272 | 0.281 | <1
CC(=O)C(C)OS(C)(=O)=O: C=C(O)C(C)OS(C)(=O)=O | 0.441 | 0.474 | <1
CC(=O)C(C)OS(C)(=O)=O: CC(O)=C(C)OS(C)(=O)=O | 0.437 | 0.441 | <1
CC(=O)CCCOS(C)(=O)=O: CC(O)=CCCOS(C)(=O)=O | 0.381 | 0.419 | <1
CC(=O)CCCOS(C)(=O)=O: C=C(O)CCCOS(C)(=O)=O | 0.569 | 0.582 | <1